## Molecules in contact (computed, isolated molecules, best geometry found, against the relaxed molecules far apart, ±0.4 kJ/mol)

pair: interaction energy (kJ/mol), closest contact
C=O (formaldehyde) with CBr (bromomethane): -14.5, O···H 2.36 Å
O=NCCCF with Br (hydrogen bromide): -17.9, N···H 2.03 Å
Nc1ccccc1 (aniline) with Fc1ccccc1 (fluorobenzene): -18.2, N···H 2.61 Å
O=CC[C@@H]1CO1 with c1ccsc1 (thiophene): -18.9, O···H 2.73 Å
S/C=C/CS with CC(C)=O (acetone): -21.6, H···O 2.20 Å
C=COCC#N with CO (methanol): -25.8, H···O 2.43 Å
[OH-] (hydroxide) with C1CCCCC1 (cyclohexane): -30.7, O···H 2.06 Å
c1ccc2[nH]ccc2c1 (indole) with C=CC=O (acrolein): -31.5, H···O 2.00 Å
C[P@@H]CF with O=c1cc[nH]c(=O)[nH]1 (uracil): -35.1, F···H 1.87 Å
O=C(F)CCO with CC(N)=O (acetamide): -49.2, H···O 1.77 Å
[Cl-] (chloride) with Nc1ccccc1 (aniline): -73.3, Cl···H 2.15 Å
[F-] (fluoride) with Nc1ccccc1 (aniline): -134.8, F···H 1.26 Å